# Computed bond dissociation enthalpies (isolated molecules, 298.15 K, some bonds left out, machine-learned potential, ±2 kJ/mol)

## CC(=O)COC(=O)NCC(F)(F)F

bond: radicals formed | bond dissociation enthalpy (kJ/mol)
C-C: [CH3] + O=[C]COC(=O)NCC(F)(F)F | 358.9
C-C: C[C]=O + [CH2]OC(=O)NCC(F)(F)F | 343.7
C-O: [CH2]C(C)=O + [O]C(=O)NCC(F)(F)F | 350.3
C-O: CC(=O)C[O] + O=[C]NCC(F)(F)F | 418.1
C-N: CC(=O)CO[C]=O + [NH]CC(F)(F)F | 435.6
C-N: CC(=O)COC([NH])=O + [CH2]C(F)(F)F | 408.1
C-C: [CH2]NC(=O)OCC(C)=O + F[C](F)F | 390.7
C-F: CC(=O)COC(=O)NC[C](F)F + [F] | 536.3
C-H: [CH2]C(=O)COC(=O)NCC(F)(F)F + [H] | 404.2
C-H: CC(=O)[CH]OC(=O)NCC(F)(F)F + [H] | 378.9
N-H: CC(=O)COC(=O)[N]CC(F)(F)F + [H] | 456.5
C-H: CC(=O)COC(=O)N[CH]C(F)(F)F + [H] | 399.0

## CC(=O)COC(=O)NCC(N)=O

C-C: [CH3] + NC(=O)CNC(=O)OC[C]=O | 366.2
C-C: C[C]=O + [CH2]OC(=O)NCC(N)=O | 349.8
C-O: [CH2]C(C)=O + NC(=O)CNC([O])=O | 353.7
C-O: CC(=O)C[O] + NC(=O)CN[C]=O | 422.1
C-N: CC(=O)CO[C]=O + [NH]CC(N)=O | 435.1
C-N: CC(=O)COC([NH])=O + [CH2]C(N)=O | 400.9
C-C: [CH2]NC(=O)OCC(C)=O + N[C]=O | 351.7
C-N: CC(=O)COC(=O)NC[C]=O + [NH2] | 428.7
C-H: [CH2]C(=O)COC(=O)NCC(N)=O + [H] | 404.6
C-H: CC(=O)[CH]OC(=O)NCC(N)=O + [H] | 379.8
N-H: CC(=O)COC(=O)[N]CC(N)=O + [H] | 456.9
C-H: CC(=O)COC(=O)N[CH]C(N)=O + [H] | 363.6
N-H: CC(=O)COC(=O)NCC([NH])=O + [H] | 479.6

## CC(=O)COC(=O)NCC1CC1

C-C: [CH3] + O=[C]COC(=O)NCC1CC1 | 357.7
C-C: C[C]=O + [CH2]OC(=O)NCC1CC1 | 342.5
C-O: [CH2]C(C)=O + [O]C(=O)NCC1CC1 | 344.1
C-O: CC(=O)C[O] + O=[C]NCC1CC1 | 413.5
C-N: CC(=O)CO[C]=O + [NH]CC1CC1 | 434.7
C-N: CC(=O)COC([NH])=O + [CH2]C1CC1 | 395.3
C-C: [CH2]NC(=O)OCC(C)=O + [CH]1CC1 | 391.5
C-H: [CH2]C(=O)COC(=O)NCC1CC1 + [H] | 407.8
C-H: CC(=O)[CH]OC(=O)NCC1CC1 + [H] | 372.7
N-H: CC(=O)COC(=O)[N]CC1CC1 + [H] | 451.6
C-H: CC(=O)COC(=O)N[CH]C1CC1 + [H] | 390.5
C-H: CC(=O)COC(=O)NC[C]1CC1 + [H] | 445.9
C-H: CC(=O)COC(=O)NCC1[CH]C1 + [H] | 455.6

## CC(=O)COC(=O)NCCN

C-C: [CH3] + NCCNC(=O)OC[C]=O | 356.9
C-C: C[C]=O + [CH2]OC(=O)NCCN | 341.3
C-O: [CH2]C(C)=O + NCCNC([O])=O | 341.8
C-O: CC(=O)C[O] + NCCN[C]=O | 411.8
C-N: CC(=O)CO[C]=O + [NH]CCN | 435.3
C-N: CC(=O)COC([NH])=O + [CH2]CN | 412.6
C-C: [CH2]NC(=O)OCC(C)=O + [CH2]N | 328.2
C-N: [CH2]CNC(=O)OCC(C)=O + [NH2] | 366.9
C-H: [CH2]C(=O)COC(=O)NCCN + [H] | 405.5
C-H: CC(=O)[CH]OC(=O)NCCN + [H] | 372.8
N-H: CC(=O)COC(=O)[N]CCN + [H] | 457.7
C-H: CC(=O)COC(=O)N[CH]CN + [H] | 388.7
C-H: CC(=O)COC(=O)NC[CH]N + [H] | 381.5
N-H: CC(=O)COC(=O)NCC[NH] + [H] | 420.5

## CC(=O)COC(=O)NCF

C-C: [CH3] + O=[C]COC(=O)NCF | 360.2
C-C: C[C]=O + [CH2]OC(=O)NCF | 343.0
C-O: [CH2]C(C)=O + [O]C(=O)NCF | 348.9
C-O: CC(=O)C[O] + O=[C]NCF | 418.3
C-N: CC(=O)CO[C]=O + [NH]CF | 431.1
C-N: CC(=O)COC([NH])=O + [CH2]F | 427.3
C-F: [CH2]NC(=O)OCC(C)=O + [F] | 462.3
C-H: [CH2]C(=O)COC(=O)NCF + [H] | 405.0
C-H: CC(=O)[CH]OC(=O)NCF + [H] | 378.9
N-H: CC(=O)COC(=O)[N]CF + [H] | 460.4
C-H: CC(=O)COC(=O)N[CH]F + [H] | 418.1

## CC(=O)COC(=O)NCNC(C)=O

C-C: [CH3] + CC(=O)NCNC(=O)OC[C]=O | 360.1
C-C: C[C]=O + [CH2]OC(=O)NCNC(C)=O | 347.1
C-O: [CH2]C(C)=O + CC(=O)NCNC([O])=O | 352.2
C-O: CC(=O)C[O] + CC(=O)NCN[C]=O | 421.5
C-N: CC(=O)CO[C]=O + CC(=O)NC[NH] | 448.2
C-N: CC(=O)COC([NH])=O + [CH2]NC(C)=O | 400.0
C-N: [CH2]NC(=O)OCC(C)=O + CC([NH])=O | 398.6
C-N: CC(=O)COC(=O)NC[NH] + C[C]=O | 421.2
C-C: CC(=O)COC(=O)NCN[C]=O + [CH3] | 378.6
C-H: [CH2]C(=O)COC(=O)NCNC(C)=O + [H] | 408.4
C-H: CC(=O)[CH]OC(=O)NCNC(C)=O + [H] | 382.8
C-H: CC(=O)COC(=O)N[CH]NC(C)=O + [H] | 417.9
N-H: CC(=O)COC(=O)NC[N]C(C)=O + [H] | 459.9
C-H: [CH2]C(=O)NCNC(=O)OCC(C)=O + [H] | 413.2

## CC(=O)COC(=O)NCO

C-C: [CH3] + O=[C]COC(=O)NCO | 360.2
C-C: C[C]=O + [CH2]OC(=O)NCO | 344.4
C-O: [CH2]C(C)=O + [O]C(=O)NCO | 351.3
C-O: CC(=O)C[O] + O=[C]NCO | 420.7
C-N: CC(=O)CO[C]=O + [NH]CO | 439.7
C-N: CC(=O)COC([NH])=O + [CH2]O | 414.9
C-O: [CH2]NC(=O)OCC(C)=O + [OH] | 393.6
C-H: [CH2]C(=O)COC(=O)NCO + [H] | 404.7
C-H: CC(=O)[CH]OC(=O)NCO + [H] | 382.9
N-H: CC(=O)COC(=O)[N]CO + [H] | 456.9
C-H: CC(=O)COC(=O)N[CH]O + [H] | 403.0
O-H: CC(=O)COC(=O)NC[O] + [H] | 451.9

## CC(=O)COC(=O)NCS

C-C: [CH3] + O=[C]COC(=O)NCS | 358.3
C-C: C[C]=O + [CH2]OC(=O)NCS | 342.5
C-O: [CH2]C(C)=O + [O]C(=O)NCS | 349.2
C-O: CC(=O)C[O] + O=[C]NCS | 417.7
C-N: CC(=O)CO[C]=O + [NH]CS | 432.6
C-N: CC(=O)COC([NH])=O + [CH2]S | 380.9
C-S: [CH2]NC(=O)OCC(C)=O + [SH] | 291.4
C-H: [CH2]C(=O)COC(=O)NCS + [H] | 403.3
C-H: CC(=O)[CH]OC(=O)NCS + [H] | 377.5
N-H: CC(=O)COC(=O)[N]CS + [H] | 449.1
C-H: CC(=O)COC(=O)N[CH]S + [H] | 387.4
S-H: CC(=O)COC(=O)NC[S] + [H] | 370.6